Deprotonation enthalpies, calculated (isolated molecules, 298.15 K, ±2 kJ/mol)

CC(=O)CC1CCC(C(C)=O)C1

ion formed	atom	deprotonation enthalpy (kJ/mol)
CC(=O)[CH-]C1CCC(C(C)=O)C1	C	1495.7
[CH2-]C(=O)C1CCC(CC(C)=O)C1	C	1499.9
[CH2-]C(=O)CC1CCC(C(C)=O)C1	C	1521.7
CC(=O)CC1CC[C-](C(C)=O)C1	C	1527.2

CC(=O)CC1CCC(CC#N)C1

ion formed	atom	deprotonation enthalpy (kJ/mol)
CC(=O)[CH-]C1CCC(CC#N)C1	C	1497.4
[CH2-]C(=O)CC1CCC(CC#N)C1	C	1515.1
CC(=O)CC1CCC([CH-]C#N)C1	C	1543.9

(2-oxopropyl)cyclopentane (CC(=O)CC1CCCC1)

ion formed	atom	deprotonation enthalpy (kJ/mol)
CC(=O)[CH-]C1CCCC1	C	1528.4
[CH2-]C(=O)CC1CCCC1	C	1534.6

CC(=O)NC1CCC(C#N)C1

ion formed	atom	deprotonation enthalpy (kJ/mol)
CC(=O)[N-]C1CCC(C#N)C1	N	1458.9
CC(=O)NC1CC[C-](C#N)C1	C	1530.9
[CH2-]C(=O)NC1CCC(C#N)C1	C	1535.7

CC(=O)NC1CCC(C(=O)O)C1

ion formed	atom	deprotonation enthalpy (kJ/mol)
CC(=O)NC1CCC(C(=O)[O-])C1	O	1385.8
CC(=O)[N-]C1CCC(C(=O)O)C1	N	1438.9
[CH2-]C(=O)NC1CCC(C(=O)O)C1	C	1508.9
CC(=O)NC1CC[C-](C(=O)O)C1	C	1515.8

CC(=O)NC1CCC(C(F)F)C1

ion formed	atom	deprotonation enthalpy (kJ/mol)
CC(=O)[N-]C1CCC(C(F)F)C1	N	1471.2
[CH2-]C(=O)NC1CCC(C(F)F)C1	C	1557.7

CC(=O)NC1CCC(C(N)=O)C1

ion formed	atom	deprotonation enthalpy (kJ/mol)
CC(=O)[N-]C1CCC(C(N)=O)C1	N	1449.4
CC(=O)NC1CCC(C([NH-])=O)C1	N	1461.1
[CH2-]C(=O)NC1CCC(C(N)=O)C1	C	1526.3
CC(=O)NC1CC[C-](C(N)=O)C1	C	1540.9

CC(=O)NC1CCC(CO)C1

ion formed	atom	deprotonation enthalpy (kJ/mol)
CC(=O)[N-]C1CCC(CO)C1	N	1455.8
[CH2-]C(=O)NC1CCC(CO)C1	C	1548.6